# Computed reaction enthalpies from bond strengths (isolated molecules, 298.15 K, bond dissociation enthalpies in kJ/mol, machine-learned potential, ±3 kJ/mol)

O=C(O)C1CC1C=Cc1ccc(C(F)(F)F)cc1 + chlorine, ClCl -> hydrogen chloride, Cl + O=C(O)C1CC1(Cl)C=Cc1ccc(C(F)(F)F)cc1: ΔH -107.4 kJ/mol
  broken: H-C in O=C(O)C1CC1C=Cc1ccc(C(F)(F)F)cc1 386.7, Cl-Cl in chlorine, ClCl 242.0
  formed: H-Cl in hydrogen chloride, Cl 431.1, C-Cl in O=C(O)C1CC1(Cl)C=Cc1ccc(C(F)(F)F)cc1 305.0